Computed bond dissociation enthalpy by substituent (isolated molecules, 298.15 K, machine-learned potential, ±0.03 eV)

substituent,molecule,product,bond dissociation enthalpy (eV)
4-methylphenyl,CC(=O)OC(O)Cc1ccc(C)cc1,CC(=O)OC(O)[CH]c1ccc(C)cc1 + [H],3.923
4-pyridyl,CC(=O)OC(O)Cc1ccncc1,CC(=O)OC(O)[CH]c1ccncc1 + [H],4.002
methyl,CCC(O)OC(C)=O,C[CH]C(O)OC(C)=O + [H],4.384
acetoxy,CC(=O)OCC(O)OC(C)=O,CC(=O)O[CH]C(O)OC(C)=O + [H],4.388
carboxymethyl,CC(=O)OC(O)CCC(=O)O,CC(=O)OC(O)[CH]CC(=O)O + [H],4.408
H,CC(=O)OC(C)O,[CH2]C(O)OC(C)=O + [H],4.525

substituent,molecule,product,bond dissociation enthalpy (eV)
tert-butyl,CC(C)(C)c1cccc(Cc2ccccc2)c1,CC(C)(C)c1c[c]cc(Cc2ccccc2)c1 + [H],4.858
isopropyl,CC(C)c1cccc(Cc2ccccc2)c1,CC(C)c1c[c]cc(Cc2ccccc2)c1 + [H],4.867
ethyl,CCc1cccc(Cc2ccccc2)c1,CCc1c[c]cc(Cc2ccccc2)c1 + [H],4.869
aminomethyl,NCc1cccc(Cc2ccccc2)c1,NCc1c[c]cc(Cc2ccccc2)c1 + [H],4.870
H,c1ccc(Cc2ccccc2)cc1,[c]1cccc(Cc2ccccc2)c1 + [H],4.874
vinyl,C=Cc1cccc(Cc2ccccc2)c1,C=Cc1c[c]cc(Cc2ccccc2)c1 + [H],4.875
carbamoyl,NC(=O)c1cccc(Cc2ccccc2)c1,NC(=O)c1c[c]cc(Cc2ccccc2)c1 + [H],4.888
acetoxy,CC(=O)Oc1cccc(Cc2ccccc2)c1,CC(=O)Oc1c[c]cc(Cc2ccccc2)c1 + [H],4.890

substituent,molecule,product,bond dissociation enthalpy (eV)
formyl,O=CC1CCN(Cc2ccccc2)C1,O=C[C]1CCN(Cc2ccccc2)C1 + [H],3.785
acetyl,CC(=O)C1CCN(Cc2ccccc2)C1,CC(=O)[C]1CCN(Cc2ccccc2)C1 + [H],3.816
cyano,N#CC1CCN(Cc2ccccc2)C1,N#C[C]1CCN(Cc2ccccc2)C1 + [H],3.872
dimethylamino,CN(C)C1CCN(Cc2ccccc2)C1,CN(C)[C]1CCN(Cc2ccccc2)C1 + [H],3.967
hydroxy,OC1CCN(Cc2ccccc2)C1,O[C]1CCN(Cc2ccccc2)C1 + [H],4.173
H,c1ccc(CN2CCCC2)cc1,[CH]1CCN(Cc2ccccc2)C1 + [H],4.231
methylsulfonyl,CS(=O)(=O)C1CCN(Cc2ccccc2)C1,CS(=O)(=O)[C]1CCN(Cc2ccccc2)C1 + [H],4.264
trifluoromethyl,FC(F)(F)C1CCN(Cc2ccccc2)C1,FC(F)(F)[C]1CCN(Cc2ccccc2)C1 + [H],4.296